Torsional profiles, computed (isolated molecules, the rest relaxed at each angle, atoms numbered as in the SMILES, hydrogens last, machine-learned potential, ±0.1 kcal/mol)

CC(=O)/C=C/N(C)C

C1-C2-C4-C5 angle (degrees)	relative energy (kcal/mol)
-120	5.7
-60	6.2
0	0.8
60	6.2
120	5.7
180	0.0

O=COc1ccccc1

O1-C2-O3-C4 angle (degrees)	relative energy (kcal/mol)
-120	6.4
-60	6.7
0	0.0
60	6.7
120	6.4
180	1.9

C=C(C)[C@@H]1C=N1

C1-C2-C4-C5 angle (degrees)	relative energy (kcal/mol)
-120	1.9
-60	2.9
0	1.4
60	1.3
120	4.3
180	0.7

CC(=O)CC1=CC(=O)C=CC1=O

C2-C4-C5-C6 angle (degrees)	relative energy (kcal/mol)
-120	0.0
-60	1.4
0	2.4
60	1.4
120	0.0
180	5.6